Relaxed molecules: calculated positions (Å); atoms in the order of the SMILES, hydrogens last

Positions:
C1 1.329 2.256 -0.351
P2 1.994 0.565 -0.079
C3 2.838 0.328 -1.694
C4 0.474 -0.421 -0.427
C5 -0.545 -0.388 0.709
C6 -1.773 -1.256 0.420
Si7 -3.031 -1.240 1.803
H8 0.774 2.327 -1.289
H9 0.674 2.538 0.473
H10 2.155 2.967 -0.375
H11 3.709 0.980 -1.751
H12 3.183 -0.702 -1.775
H13 2.175 0.548 -2.533
H14 0.015 -0.071 -1.357
H15 0.794 -1.453 -0.594
H16 -0.863 0.643 0.887
H17 -0.063 -0.723 1.631
H18 -2.257 -0.918 -0.501
H19 -1.460 -2.288 0.240
H20 -3.520 0.137 2.028
H21 -2.416 -1.723 3.056
H22 -4.186 -2.102 1.479

Bonds of each atom but hydrogen, with their lengths:
C1: P2 1.837, H8 1.092, H9 1.090, H10 1.090
P2: C1 1.837, C3 1.838, C4 1.845
C3: P2 1.838, H11 1.089, H12 1.089, H13 1.092
C4: P2 1.845, C5 1.526, H14 1.095, H15 1.093
C5: C4 1.526, C6 1.531, H16 1.094, H17 1.093
C6: C5 1.531, Si7 1.870, H18 1.094, H19 1.093
Si7: C6 1.870, H20 1.478, H21 1.477, H22 1.477

SMILES: CP(C)CCC[SiH3]


Positions:
C1 -0.627 -0.526 4.124
O2 -0.319 -0.576 2.729
C3 -0.127 0.569 2.037
C4 -0.056 1.885 2.776
C5 1.127 1.983 3.633
N6 2.058 2.044 4.314
N7 0.005 0.568 0.780
C8 -0.080 -0.719 0.111
C9 -0.006 -0.583 -1.388
C10 -0.410 -1.656 -2.184
C11 -0.324 -1.590 -3.565
C12 0.169 -0.431 -4.169
C13 0.255 -0.351 -5.598
N14 0.322 -0.286 -6.753
C15 0.574 0.646 -3.383
C16 0.486 0.567 -1.999
H17 -0.749 -1.559 4.427
H18 -1.560 0.009 4.298
H19 0.181 -0.075 4.695
H20 -0.942 2.044 3.390
H21 -0.015 2.665 2.022
H22 -1.005 -1.234 0.385
H23 0.736 -1.364 0.453
H24 -0.796 -2.552 -1.717
H25 -0.642 -2.420 -4.178
H26 0.955 1.539 -3.857
H27 0.787 1.401 -1.384

Bonds of each atom but hydrogen, with their lengths:
C1: O2 1.429, H17 1.083, H18 1.089, H19 1.087
O2: C1 1.429, C3 1.352
C3: O2 1.352, C4 1.511, N7 1.264
C4: C3 1.511, C5 1.464, H20 1.090, H21 1.086
C5: C4 1.464, N6 1.155
N6: C5 1.155
N7: C3 1.264, C8 1.453
C8: N7 1.453, C9 1.507, H22 1.094, H23 1.095
C9: C8 1.507, C10 1.396, C16 1.392
C10: C9 1.396, C11 1.385, H24 1.082
C11: C10 1.385, C12 1.397, H25 1.080
C12: C11 1.397, C13 1.434, C15 1.393
C13: C12 1.434, N14 1.159
N14: C13 1.159
C15: C12 1.393, C16 1.389, H26 1.080
C16: C9 1.392, C15 1.389, H27 1.079

Double bond: C3=N7
Triple bonds: C5#N6, C13#N14
Aromatic bonds: C9:C10, C9:C16, C10:C11, C11:C12, C12:C15, C15:C16

SMILES: CO/C(CC#N)=N\Cc1ccc(C#N)cc1